## Enthalpies of isomers, calculated (isolated molecules, 298.15 K)

### C13H14O4 (±0.3 kcal/mol)

isomer: enthalpy above the lowest of these (kcal/mol)
C=CO[C@H](/C=C/OC(C)=O)Oc1ccccc1: 0.1
C=CO[C@H](/C=C\OC(C)=O)Oc1ccccc1: 0.0

### C5H5NO (±0.17 kcal/mol)

C#CC/N=C\C=O: 5.2
C#CC/N=C/C=O: 0.0

### C3H5NO4S (±0.19 kcal/mol)

CS(=O)(=O)/C=C\ON=O: 3.4
CS(=O)(=O)/C=C/ON=O: 0.0

### C7H15BN2O2S2 (±0.2 kcal/mol)

OB(O)[C@H]1SCN[C@H]2CCNCS[C@@H]21: 2.2
OB(O)[C@H]1SCN[C@@H]2CCNCS[C@H]21: 1.4
OB(O)[C@H]1SCN[C@@H]2CCNCS[C@@H]21: 0.6
OB(O)[C@H]1SCN[C@H]2CCNCS[C@H]21: 0.0

### C10H15NO3 (±0.2 kcal/mol)

OCCC[C@H](O)[C@H](O)c1ccncc1: 1.5
OCCC[C@H](O)[C@@H](O)c1ccncc1: 0.0

### C10H6N2O (±0.2 kcal/mol)

N#Cc1ccc([C@H]2O[C@@H]2C#N)cc1: 0.0
N#Cc1ccc([C@H]2O[C@H]2C#N)cc1: 0.0

### C12H10BrN7O3S (±0.3 kcal/mol)

CNc1nsc(C#Cc2ncnc(N)c2C(=O)[C@H]2O[C@@]2(Br)NO)n1: 0.6
CNc1nsc(C#Cc2ncnc(N)c2C(=O)[C@H]2O[C@]2(Br)NO)n1: 0.0

### C8H18N4OSi (±0.6 kcal/mol)

C[C@H](CCN[Si](C)(C)C)c1nnno1: 20.6
CC(C)(C)C[Si](C)(C)n1nnnc1O: 0.0